Bond strengths (calculated, gas phase, 298.15 K, ±2 kJ/mol):

**C[Si](C)(C)CC(=O)OC(=O)CC=O**

bond: radicals formed; bond dissociation enthalpy (kJ/mol)
C-H: [CH2][Si](C)(C)CC(=O)OC(=O)CC=O + [H]; 424.4
C-H: C[Si](C)(C)[CH]C(=O)OC(=O)CC=O + [H]; 407.4
C-C: [CH2][Si](C)(C)C + O=[C]OC(=O)CC=O; 396.3
C-Si: [CH3] + C[Si](C)CC(=O)OC(=O)CC=O; 395.8
C-O: C[Si](C)(C)C[C]=O + [O]C(=O)CC=O; 390.4
C-H: C[Si](C)(C)CC(=O)OC(=O)[CH]C=O + [H]; 389.4
C-Si: C[Si](C)C + [CH2]C(=O)OC(=O)CC=O; 387.7
C-O: C[Si](C)(C)CC([O])=O + O=[C]CC=O; 381.3
C-H: C[Si](C)(C)CC(=O)OC(=O)C[C]=O + [H]; 378.6
C-C: C[Si](C)(C)CC(=O)O[C]=O + [CH2]C=O; 344.0
C-C: [CH2]C(=O)OC(=O)C[Si](C)(C)C + [CH]=O; 328.7

**C#Cc1coc(OC)n1**

C-C: [C]#C + COc1n[c]co1; 607.2
C-H: [C]#Cc1coc(OC)n1 + [H]; 540.0
C-H: C#Cc1[c]oc(OC)n1 + [H]; 512.7
C-O: C#Cc1co[c]n1 + C[O]; 474.9
C-H: C#Cc1coc(O[CH2])n1 + [H]; 419.4
C-O: C#Cc1coc([O])n1 + [CH3]; 240.0

**CC#Cc1ccc(-c2ccc(OC)cc2)o1**

C-C: [C]#CC + COc1ccc(-c2cc[c]o2)cc1; 616.9
C-C: CC#Cc1cc[c]o1 + COc1cc[c]cc1; 539.5
C-H: CC#Cc1[c]cc(-c2ccc(OC)cc2)o1 + [H]; 503.1
C-H: CC#Cc1c[c]c(-c2ccc(OC)cc2)o1 + [H]; 500.3
C-C: [CH3] + [C]#Cc1ccc(-c2ccc(OC)cc2)o1; 475.9
C-H: CC#Cc1ccc(-c2[c]cc(OC)cc2)o1 + [H]; 471.6
C-H: CC#Cc1ccc(-c2c[c]c(OC)cc2)o1 + [H]; 471.2
C-O: CC#Cc1ccc(-c2cc[c]cc2)o1 + C[O]; 427.5
C-H: [CH2]Oc1ccc(-c2ccc(C#CC)o2)cc1 + [H]; 408.5
C-H: [CH2]C#Cc1ccc(-c2ccc(OC)cc2)o1 + [H]; 361.9
C-O: CC#Cc1ccc(-c2ccc([O])cc2)o1 + [CH3]; 252.0

**C=CC(SC#N)c1ccc(OC)cc1**

C-H: C=CC(SC#N)c1[c]cc(OC)cc1 + [H]; 472.6
C-H: C=CC(SC#N)c1c[c]c(OC)cc1 + [H]; 472.5
C-H: [CH]=CC(SC#N)c1ccc(OC)cc1 + [H]; 468.8
C-H: C=[C]C(SC#N)c1ccc(OC)cc1 + [H]; 450.9
C-S: C=CC([S])c1ccc(OC)cc1 + [C]#N; 429.2
C-O: C=CC(SC#N)c1cc[c]cc1 + C[O]; 429.1
C-H: [CH2]Oc1ccc(C(C=C)SC#N)cc1 + [H]; 410.0
C-C: C=C[CH]SC#N + COc1cc[c]cc1; 371.1
C-C: [CH]=C + COc1ccc([CH]SC#N)cc1; 365.7
C-H: C=C[C](SC#N)c1ccc(OC)cc1 + [H]; 330.4
C-O: C=CC(SC#N)c1ccc([O])cc1 + [CH3]; 277.5
C-S: C=C[CH]c1ccc(OC)cc1 + N#C[S]; 207.7

**Nc1ccc2nc(C=O)[nH]c2c1**

C-H: Nc1[c]c2[nH]c(C=O)nc2cc1 + [H]; 480.1
C-H: Nc1c[c]c2nc(C=O)[nH]c2c1 + [H]; 480.0
C-H: Nc1[c]cc2nc(C=O)[nH]c2c1 + [H]; 475.5
C-C: Nc1ccc2n[c][nH]c2c1 + [CH]=O; 438.8
C-N: [NH2] + O=Cc1nc2cc[c]cc2[nH]1; 437.1
N-H: Nc1ccc2c(c1)[N]C(C=O)=N2 + [H]; 402.1
C-H: Nc1ccc2nc([C]=O)[nH]c2c1 + [H]; 395.2
N-H: [NH]c1ccc2nc(C=O)[nH]c2c1 + [H]; 374.8

**C#CC1CC(C(=O)OC)CO1**

C-H: [C]#CC1CC(C(=O)OC)CO1 + [H]; 555.4
C-C: [C]#C + COC(=O)C1C[CH]OC1; 495.0
C-H: C#CC1[CH]C(C(=O)OC)CO1 + [H]; 421.2
C-O: C#CC1CC([C]=O)CO1 + C[O]; 421.0
C-H: C#CC1CC(C(=O)O[CH2])CO1 + [H]; 416.2
C-H: C#CC1CC(C(=O)OC)[CH]O1 + [H]; 392.2
C-C: C#CC1C[CH]CO1 + CO[C]=O; 381.3
C-H: C#CC1C[C](C(=O)OC)CO1 + [H]; 379.7
C-O: C#CC1CC(C([O])=O)CO1 + [CH3]; 367.6
C-H: C#C[C]1CC(C(=O)OC)CO1 + [H]; 349.5

**COC1Cc2cncnc2CC1NO**

C-H: COC1Cc2cn[c]nc2CC1NO + [H]; 455.0
C-H: COC1Cc2[c]ncnc2CC1NO + [H]; 444.2
C-H: [CH2]OC1Cc2cncnc2CC1NO + [H]; 404.6
C-H: CO[C]1Cc2cncnc2CC1NO + [H]; 403.8
C-H: COC1Cc2cncnc2C[C]1NO + [H]; 396.2
C-H: COC1Cc2cncnc2[CH]C1NO + [H]; 370.9
C-H: COC1[CH]c2cncnc2CC1NO + [H]; 369.0
C-O: C[O] + ONC1[CH]Cc2cncnc2C1; 367.4
C-O: [CH3] + [O]C1Cc2cncnc2CC1NO; 352.4
N-H: COC1Cc2cncnc2CC1[N]O + [H]; 352.0
O-H: COC1Cc2cncnc2CC1N[O] + [H]; 318.6
C-N: COC1[CH]Cc2ncncc2C1 + [NH]O; 299.5
N-O: COC1Cc2cncnc2CC1[NH] + [OH]; 270.9

**OCCCC(Cl)OC(F)(F)F**

C-F: OCCCC(Cl)O[C](F)F + [F]; 532.1
O-H: [O]CCCC(Cl)OC(F)(F)F + [H]; 440.7
C-O: [O]C(Cl)CCCO + F[C](F)F; 419.4
C-H: OC[CH]CC(Cl)OC(F)(F)F + [H]; 417.0
C-H: OCC[CH]C(Cl)OC(F)(F)F + [H]; 416.5
C-H: OCCC[C](Cl)OC(F)(F)F + [H]; 411.8
C-O: OCCC[CH]Cl + [O]C(F)(F)F; 402.1
C-H: O[CH]CCC(Cl)OC(F)(F)F + [H]; 398.2
C-O: [OH] + [CH2]CCC(Cl)OC(F)(F)F; 394.6
C-C: [CH2]CCO + FC(F)(F)O[CH]Cl; 388.2
C-C: [CH2]CO + [CH2]C(Cl)OC(F)(F)F; 383.7
C-C: [CH2]O + [CH2]CC(Cl)OC(F)(F)F; 364.7
C-Cl: OCCC[CH]OC(F)(F)F + [Cl]; 347.8